**Calculated acidities (gas phase, 298.15 K, ±0.6 kcal/mol)**

CC(C)(C)c1nc2ccc(CN)cc2[nH]1

ion formed	atom	deprotonation enthalpy (kcal/mol)
CC(C)(C)c1nc2ccc(CN)cc2[n-]1	N	338.2
CC(C)(C)c1nc2ccc(C[NH-])cc2[nH]1	N	388.5

CNc1c(C)cccc1C(O)P(C)C

ion formed	atom	deprotonation enthalpy (kcal/mol)
CNc1c(C)cccc1C([O-])P(C)C	O	352.0

COC1c2ncoc2NC1(N)C(=O)OC(F)(F)F

ion formed	atom	deprotonation enthalpy (kcal/mol)
COC1c2ncoc2[N-]C1(N)C(=O)OC(F)(F)F	N	339.7
COC1c2ncoc2NC1([NH-])C(=O)OC(F)(F)F	N	363.5